Computed bonds broken and formed (gas phase, 298.15 K, bond dissociation enthalpies in kJ/mol, ±2 kJ/mol)

CNC1CCC1N(C)C + Br (hydrogen bromide) -> CBr (bromomethane) + CN(C)C1CCC1N: ΔH -6.4 kJ/mol
  broken: C-N in CNC1CCC1N(C)C 338.9, Br-H in Br (hydrogen bromide) 364.7
  formed: C-Br in CBr (bromomethane) 293.5, N-H in CN(C)C1CCC1N 416.5

CC(C)(C)CC(=O)C(=O)O + Cl (hydrogen chloride) -> CC(C)(Cl)CC(=O)C(=O)O + C (methane): ΔH 8.7 kJ/mol
  broken: C-C in CC(C)(C)CC(=O)C(=O)O 358.4, Cl-H in Cl (hydrogen chloride) 431.1
  formed: C-Cl in CC(C)(Cl)CC(=O)C(=O)O 342.8, C-H in C (methane) 438.0

COc1cc(NC(C)=O)ccn1 + CCl (chloromethane) -> COC (dimethyl ether) + CC(=O)Nc1ccnc(Cl)c1: ΔH 48.5 kJ/mol
  broken: O-C in COc1cc(NC(C)=O)ccn1 437.8, C-Cl in CCl (chloromethane) 349.7
  formed: O-C in COC (dimethyl ether) 349.5, C-Cl in CC(=O)Nc1ccnc(Cl)c1 389.5